**Conformers (calculated, isolated molecules, atoms numbered as in the SMILES, hydrogens last, ±0.1 kcal/mol)**

CC(C)(C)[C@@H]1N[C@H]1c1ccccc1

{"conformer": "1", "shape": "C1-C2-C5-N6 45°; N6-C7-C8-C9 36°", "delta_e_kcal_per_mol": 0.00}
{"conformer": "2", "shape": "C1-C2-C5-N6 46°; N6-C7-C8-C9 -165°", "delta_e_kcal_per_mol": 0.57}
{"conformer": "3", "shape": "C1-C2-C5-N6 161°; N6-C7-C8-C9 -8°", "delta_e_kcal_per_mol": 1.23}

CC(C)(C)[C@@H]1N[C@@H]1c1ccco1

{"conformer": "1", "shape": "C1-C2-C5-N6 38°; N6-C7-C8-C9 30°", "delta_e_kcal_per_mol": 0.00}
{"conformer": "2", "shape": "C1-C2-C5-N6 158°; N6-C7-C8-C9 -157°", "delta_e_kcal_per_mol": 1.80}
{"conformer": "3", "shape": "C1-C2-C5-N6 -81°; N6-C7-C8-C9 34°", "delta_e_kcal_per_mol": 1.88}

CC(C)(C)[C@@H]1N[C@H]1c1ccco1

{"conformer": "1", "shape": "C1-C2-C5-N6 45°; N6-C7-C8-C9 -141°", "delta_e_kcal_per_mol": 0.00}
{"conformer": "2", "shape": "C1-C2-C5-N6 165°; N6-C7-C8-C9 -9°", "delta_e_kcal_per_mol": 1.56}
{"conformer": "3", "shape": "C1-C2-C5-N6 51°; N6-C7-C8-C9 89°", "delta_e_kcal_per_mol": 3.25}

CC(C)[C@@H]1N[C@@H]1C(F)(F)F

{"conformer": "1", "shape": "C1-C2-C4-N5 163°; N5-C6-C7-F8 97°", "delta_e_kcal_per_mol": 0.00}
{"conformer": "2", "shape": "C1-C2-C4-N5 35°; N5-C6-C7-F8 -8°", "delta_e_kcal_per_mol": 4.55}

CC(C)[C@@H]1N[C@H]1C(F)F

{"conformer": "1", "shape": "C1-C2-C4-N5 -80°; N5-C6-C7-F8 37°", "delta_e_kcal_per_mol": 0.00}
{"conformer": "2", "shape": "C1-C2-C4-N5 155°; N5-C6-C7-F8 -79°", "delta_e_kcal_per_mol": 0.56}
{"conformer": "3", "shape": "C1-C2-C4-N5 39°; N5-C6-C7-F8 36°", "delta_e_kcal_per_mol": 0.85}
{"conformer": "4", "shape": "C1-C2-C4-N5 165°; N5-C6-C7-F8 -79°", "delta_e_kcal_per_mol": 1.42}
{"conformer": "5", "shape": "C1-C2-C4-N5 47°; N5-C6-C7-F8 -79°", "delta_e_kcal_per_mol": 1.47}

CC(C)[C@@H]1N[C@H]1C(N)=O

{"conformer": "1", "shape": "C1-C2-C4-N5 157°; N5-C6-C7-N8 -159°; C6-C7-N8-H20 2°; hydrogen bond N5-H···O9 2.30 Å", "delta_e_kcal_per_mol": 0.00}
{"conformer": "2", "shape": "C1-C2-C4-N5 -78°; N5-C6-C7-N8 8°; C6-C7-N8-H20 -176°", "delta_e_kcal_per_mol": 0.26}
{"conformer": "3", "shape": "C1-C2-C4-N5 163°; N5-C6-C7-N8 -160°; C6-C7-N8-H20 4°; hydrogen bond N5-H···O9 2.30 Å", "delta_e_kcal_per_mol": 0.80}
{"conformer": "4", "shape": "C1-C2-C4-N5 -77°; N5-C6-C7-N8 -159°; C6-C7-N8-H20 178°; hydrogen bond N5-H···O9 2.30 Å", "delta_e_kcal_per_mol": 0.87}
{"conformer": "5", "shape": "C1-C2-C4-N5 50°; N5-C6-C7-N8 8°; C6-C7-N8-H20 -14°", "delta_e_kcal_per_mol": 1.66}